Calculated bond dissociation enthalpies (gas phase, 298.15 K, from a machine-learned potential, ±0.5 kcal/mol)

CS(=O)(=O)c1ccc(C=O)cc1:

bond: radicals formed; bond dissociation enthalpy (kcal/mol)
C-H: CS(=O)(=O)c1[c]cc(C=O)cc1 + hydrogen atom ([H]); 114.4
C-H: CS(=O)(=O)c1c[c]c(C=O)cc1 + hydrogen atom ([H]); 113.8
C-H: [CH2]S(=O)(=O)c1ccc(C=O)cc1 + hydrogen atom ([H]); 104.3
C-C: CS(=O)(=O)c1cc[c]cc1 + formyl radical ([CH]=O); 97.9
C-H: CS(=O)(=O)c1ccc([C]=O)cc1 + hydrogen atom ([H]); 91.3
C-S: C[S](=O)=O + O=Cc1cc[c]cc1; 81.6
C-S: methyl radical ([CH3]) + O=Cc1ccc([S](=O)=O)cc1; 72.0

CS(=O)(=O)c1ccc(CO)cc1:

C-H: CS(=O)(=O)c1[c]cc(CO)cc1 + hydrogen atom ([H]); 114.2
C-H: CS(=O)(=O)c1c[c]c(CO)cc1 + hydrogen atom ([H]); 113.2
O-H: CS(=O)(=O)c1ccc(C[O])cc1 + hydrogen atom ([H]); 105.3
C-H: [CH2]S(=O)(=O)c1ccc(CO)cc1 + hydrogen atom ([H]); 104.3
C-C: CS(=O)(=O)c1cc[c]cc1 + [CH2]O; 99.5
C-S: C[S](=O)=O + OCc1cc[c]cc1; 83.3
C-H: CS(=O)(=O)c1ccc([CH]O)cc1 + hydrogen atom ([H]); 82.0
C-O: [CH2]c1ccc(S(C)(=O)=O)cc1 + hydroxyl radical ([OH]); 81.0
C-S: methyl radical ([CH3]) + O=[S](=O)c1ccc(CO)cc1; 71.8